## Reaction enthalpies from bond strengths (calculated, isolated molecules, 298.15 K, bond dissociation enthalpies in kJ/mol, ±3 kJ/mol)

C1=CC(c2cccs2)C(c2ccccc2)CC1 + hydrogen chloride, Cl -> 2-chlorothiophene, Clc1cccs1 + C1=CCC(c2ccccc2)CC1: ΔH 58.1 kJ/mol
  broken: C-C in C1=CC(c2cccs2)C(c2ccccc2)CC1 387.8, Cl-H in hydrogen chloride, Cl 431.1
  formed: C-Cl in 2-chlorothiophene, Clc1cccs1 409.4, C-H in C1=CCC(c2ccccc2)CC1 351.4

C1=CCC(Cc2ccccc2)CC1 + hydrogen chloride, Cl -> chlorobenzene, Clc1ccccc1 + CC1CC=CCC1: ΔH 32.5 kJ/mol
  broken: C-C in C1=CCC(Cc2ccccc2)CC1 432.5, Cl-H in hydrogen chloride, Cl 431.1
  formed: C-Cl in chlorobenzene, Clc1ccccc1 405.4, C-H in CC1CC=CCC1 425.7